Calculated reaction thermochemistry (gas phase, 298.15 K, machine-learned potential, ±3 kJ/mol)

reaction: heat of reaction (kJ/mol) | ΔG (kJ/mol)
- CC(=O)SCOc1ccccc1Cl + Cl -> CC(=O)SCOc1ccccc1 + ClCl: 115.7 | 112.6
- CC + O=CSCOc1ccccc1 -> CC(=O)SCOc1ccccc1 + C: -52.4 | -50.5